## Calculated conformers of NC(=O)[C@H]1[C@@H]2C=CC=C[C@@H]21 (gas phase, atoms numbered as in the SMILES, hydrogens last, ±0.1 kcal/mol)

| conformer | shape | energy above the lowest (kcal/mol) |
| --- | --- | --- |
| 1 | H11-N1-C2-O3 6°; N1-C2-C4-C5 146° | 0.00 |
| 2 | H11-N1-C2-O3 -11°; N1-C2-C4-C5 -39° | 3.78 |

19
NC(=O)[C@H]1[C@@H]2C=CC=C[C@@H]21 conformer 1, 0.00 kcal/mol
N -0.029 -0.721 -3.102
C 0.597 -0.001 -2.132
O 1.547 0.724 -2.370
C 0.026 -0.149 -0.771
C 1.016 -0.078 0.369
C 0.758 -0.871 1.575
C -0.350 -0.685 2.319
C -1.252 0.422 2.061
C -1.013 1.301 1.068
C 0.064 1.088 0.097
H 0.369 -0.713 -4.023
H -0.736 -1.393 -2.880
H -0.820 -0.808 -0.636
H 2.040 0.051 0.046
H 1.496 -1.605 1.867
H -0.525 -1.305 3.187
H -2.070 0.594 2.746
H -1.606 2.201 0.980
H 0.488 1.949 -0.400

19
NC(=O)[C@H]1[C@@H]2C=CC=C[C@@H]21 conformer 2, 3.78 kcal/mol
N -1.935 -2.186 -0.212
C -2.103 -0.846 -0.434
O -3.172 -0.389 -0.793
C -0.913 0.026 -0.261
C 0.075 -0.222 0.858
C 0.700 0.932 1.514
C 1.461 1.806 0.829
C 1.838 1.557 -0.550
C 1.440 0.445 -1.195
C 0.470 -0.483 -0.601
H -2.772 -2.739 -0.198
H -1.135 -2.541 0.276
H -1.116 1.060 -0.495
H -0.136 -1.076 1.489
H 0.541 1.059 2.576
H 1.881 2.664 1.334
H 2.529 2.237 -1.028
H 1.837 0.204 -2.171
H 0.510 -1.510 -0.938